**Isomers, computed (gas phase, 298.15 K)**

C9H17BrSi (±0.009 eV):

| isomer | ΔH relative to the lowest isomer listed (eV) |
| --- | --- |
| C[Si](C)(C)[C@H]1CCC=C[C@H]1Br | 0.000 |
| C[Si](C)(C)[C@H]1CCC=C[C@@H]1Br | 0.020 |

C15H14ClN3 (±0.013 eV):

| isomer | ΔH relative to the lowest isomer listed (eV) |
| --- | --- |
| C=Cc1ccc(Cl)c(/C=C/NCc2ccnnc2)c1 | 0.000 |
| C=Cc1ccc(Cl)c(/C=C\NCc2ccnnc2)c1 | 0.028 |

C12H13NO3S (±0.03 eV):

| isomer | ΔH relative to the lowest isomer listed (eV) |
| --- | --- |
| NS(=O)(=O)c1ccc(CCO)c2ccccc12 | 0.000 |
| CC(=O)c1cccc(S(=O)(=O)[C@]23CC[C@H]2C3)n1 | 2.088 |

C9H13FO (±0.02 eV):

| isomer | ΔH relative to the lowest isomer listed (eV) |
| --- | --- |
| CC(=O)C[C@H]1CCC=C[C@H]1F | 0.000 |
| CC(=O)CC1=CCC[C@H]1CF | 0.176 |
| OCC[C@@H]1C=C[C@H](CF)C=C1 | 0.847 |
| C=C[C@H](F)C[C@@H](C=C)C(C)=O | 0.955 |
| C=CCC(=C)CO/C=C/CF | 2.075 |
| C=C(F)CO/C=C/C1CCC1 | 2.190 |